## Calculated tautomers (gas phase, 298.15 K, from a machine-learned potential, ±2 kJ/mol)

{"tautomer_a": "CC(=O)Nc1ccc(C=O)nc1", "tautomer_b": "C=C(O)N=C1C=CC(=CO)N=C1", "delta_h_a_to_b_kj_per_mol": 173, "delta_g_a_to_b_kj_per_mol": 179, "b_at_equilibrium": "<1"}
{"tautomer_a": "CC(=O)Nc1ccc(C=O)nc1", "tautomer_b": "C=C(O)N=C1C=CC(C=O)N=C1", "delta_h_a_to_b_kj_per_mol": 220, "delta_g_a_to_b_kj_per_mol": 222, "b_at_equilibrium": "<1"}
{"tautomer_a": "CC(=O)Nc1ccc(C=O)nc1", "tautomer_b": "CC(=O)N=C1C=CC(C=O)N=C1", "delta_h_a_to_b_kj_per_mol": 153, "delta_g_a_to_b_kj_per_mol": 152, "b_at_equilibrium": "<1"}
{"tautomer_a": "CC(=O)Nc1ccc(C=O)nc1", "tautomer_b": "C=C(O)Nc1ccc(C=O)nc1", "delta_h_a_to_b_kj_per_mol": 100, "delta_g_a_to_b_kj_per_mol": 102, "b_at_equilibrium": "<1"}
{"tautomer_a": "CC(=O)Nc1ccc(CN)cn1", "tautomer_b": "C=C(O)Nc1ccc(CN)cn1", "delta_h_a_to_b_kj_per_mol": 88, "delta_g_a_to_b_kj_per_mol": 92, "b_at_equilibrium": "<1"}
{"tautomer_a": "CC(=O)Nc1ccc(CN)cn1", "tautomer_b": "C=C(O)N=c1ccc(CN)c[nH]1", "delta_h_a_to_b_kj_per_mol": 144, "delta_g_a_to_b_kj_per_mol": 148, "b_at_equilibrium": "<1"}
{"tautomer_a": "CC(=O)Nc1ccc(CN)cn1", "tautomer_b": "CC(O)=Nc1ccc(CN)cn1", "delta_h_a_to_b_kj_per_mol": 24, "delta_g_a_to_b_kj_per_mol": 28, "b_at_equilibrium": "<1"}
{"tautomer_a": "CC(=O)Nc1ccc(CN)cn1", "tautomer_b": "CC(=O)N=c1ccc(CN)c[nH]1", "delta_h_a_to_b_kj_per_mol": 32, "delta_g_a_to_b_kj_per_mol": 35, "b_at_equilibrium": "<1"}
{"tautomer_a": "CC(=O)Nc1ccc(CN)nc1", "tautomer_b": "C=C(O)Nc1ccc(CN)nc1", "delta_h_a_to_b_kj_per_mol": 104, "delta_g_a_to_b_kj_per_mol": 107, "b_at_equilibrium": "<1"}
{"tautomer_a": "CC(=O)Nc1ccc(CN)nc1", "tautomer_b": "CC(O)=Nc1ccc(CN)nc1", "delta_h_a_to_b_kj_per_mol": 41, "delta_g_a_to_b_kj_per_mol": 44, "b_at_equilibrium": "<1"}
{"tautomer_a": "CC(=O)Nc1ccc(Cc2ccccc2)cn1", "tautomer_b": "C=C(O)N=c1ccc(Cc2ccccc2)c[nH]1", "delta_h_a_to_b_kj_per_mol": 144, "delta_g_a_to_b_kj_per_mol": 147, "b_at_equilibrium": "<1"}
{"tautomer_a": "CC(=O)Nc1ccc(Cc2ccccc2)cn1", "tautomer_b": "C=C(O)Nc1ccc(Cc2ccccc2)cn1", "delta_h_a_to_b_kj_per_mol": 89, "delta_g_a_to_b_kj_per_mol": 93, "b_at_equilibrium": "<1"}
{"tautomer_a": "CC(=O)Nc1ccc(Cc2ccccc2)cn1", "tautomer_b": "CC(O)=Nc1ccc(Cc2ccccc2)cn1", "delta_h_a_to_b_kj_per_mol": 24, "delta_g_a_to_b_kj_per_mol": 29, "b_at_equilibrium": "<1"}
{"tautomer_a": "CC(=O)Nc1ccc(Cc2ccccc2)cn1", "tautomer_b": "CC(=O)N=c1ccc(Cc2ccccc2)c[nH]1", "delta_h_a_to_b_kj_per_mol": 33, "delta_g_a_to_b_kj_per_mol": 35, "b_at_equilibrium": "<1"}
{"tautomer_a": "CC(=O)Nc1ccc(Cc2ccccc2)nc1", "tautomer_b": "CC(O)=Nc1ccc(Cc2ccccc2)nc1", "delta_h_a_to_b_kj_per_mol": 41, "delta_g_a_to_b_kj_per_mol": 43, "b_at_equilibrium": "<1"}
{"tautomer_a": "CC(=O)Nc1ccc(Cc2ccccc2)nc1", "tautomer_b": "C=C(O)NC1=CNC(=Cc2ccccc2)C=C1", "delta_h_a_to_b_kj_per_mol": 180, "delta_g_a_to_b_kj_per_mol": 182, "b_at_equilibrium": "<1"}
{"tautomer_a": "CC(=O)Nc1ccc(Cc2ccccc2)nc1", "tautomer_b": "C=C(O)Nc1ccc(Cc2ccccc2)nc1", "delta_h_a_to_b_kj_per_mol": 102, "delta_g_a_to_b_kj_per_mol": 104, "b_at_equilibrium": "<1"}
{"tautomer_a": "CC(=O)Nc1ccc(Cc2ccccc2)nc1", "tautomer_b": "CC(=O)NC1=CNC(=Cc2ccccc2)C=C1", "delta_h_a_to_b_kj_per_mol": 86, "delta_g_a_to_b_kj_per_mol": 86, "b_at_equilibrium": "<1"}
{"tautomer_a": "CC(=O)Nc1ccc(Cl)cn1", "tautomer_b": "C=C(O)N=c1ccc(Cl)c[nH]1", "delta_h_a_to_b_kj_per_mol": 151, "delta_g_a_to_b_kj_per_mol": 154, "b_at_equilibrium": "<1"}
{"tautomer_a": "CC(=O)Nc1ccc(Cl)cn1", "tautomer_b": "C=C(O)Nc1ccc(Cl)cn1", "delta_h_a_to_b_kj_per_mol": 93, "delta_g_a_to_b_kj_per_mol": 97, "b_at_equilibrium": "<1"}
{"tautomer_a": "CC(=O)Nc1ccc(Cl)cn1", "tautomer_b": "CC(=O)N=c1ccc(Cl)c[nH]1", "delta_h_a_to_b_kj_per_mol": 42, "delta_g_a_to_b_kj_per_mol": 44, "b_at_equilibrium": "<1"}
{"tautomer_a": "CC(=O)Nc1ccc(Cl)cn1", "tautomer_b": "CC(O)=Nc1ccc(Cl)cn1", "delta_h_a_to_b_kj_per_mol": 27, "delta_g_a_to_b_kj_per_mol": 30, "b_at_equilibrium": "<1"}